Vibrations (computed, gas phase, harmonic):

C[S@](=O)[C@H]1C(=O)OC[C@H]1CC(=O)O, C7H10O5S

Harmonic vibrations (cm^-1): 44, 55, 66, 87, 136, 169, 178, 214, 222, 257, 306, 331, 349, 394, 489, 493, 535, 609, 635, 665, 670, 704, 711, 781, 888, 900, 909, 947, 958, 988, 1056, 1075, 1086, 1107, 1147, 1187, 1191, 1199, 1235, 1237, 1281, 1296, 1343, 1350, 1378, 1421, 1441, 1453, 1466, 1475, 1522, 1811, 1832, 3051, 3052, 3063, 3082, 3096, 3128, 3146, 3155, 3172, 3772
Zero-point energy: 461 kJ/mol
Entropy at 298.15 K (vibrations below 60 cm^-1 counted as 60): 477.3 J/(mol K)
Rotational constants (GHz): 1.080, 0.552, 0.466

C[S@](=O)[C@H]1C(=O)OC[C@@H]1CC(=O)O, C7H10O5S

Harmonic vibrations (cm^-1): 40, 46, 56, 87, 138, 149, 176, 205, 219, 257, 274, 330, 369, 405, 494, 497, 533, 618, 636, 663, 684, 706, 751, 798, 885, 902, 912, 954, 955, 980, 1013, 1054, 1093, 1107, 1136, 1172, 1186, 1198, 1233, 1241, 1276, 1291, 1328, 1342, 1385, 1417, 1434, 1452, 1466, 1466, 1521, 1814, 1829, 3046, 3050, 3083, 3090, 3098, 3124, 3153, 3154, 3170, 3769
Zero-point energy: 460 kJ/mol
Entropy at 298.15 K (vibrations below 60 cm^-1 counted as 60): 480.2 J/(mol K)
Rotational constants (GHz): 1.069, 0.500, 0.438

C[S@](=O)[C@@H]1C(=O)OC[C@@H]1CC(=O)O, C7H10O5S

Harmonic vibrations (cm^-1): 41, 69, 75, 124, 167, 191, 199, 210, 220, 253, 292, 330, 369, 417, 477, 518, 554, 633, 645, 697, 710, 768, 792, 880, 884, 903, 912, 953, 977, 985, 1060, 1068, 1078, 1091, 1149, 1164, 1193, 1214, 1239, 1279, 1300, 1319, 1346, 1375, 1387, 1416, 1429, 1459, 1470, 1493, 1528, 1826, 1836, 3039, 3049, 3060, 3076, 3113, 3134, 3148, 3159, 3170, 3429
Zero-point energy: 463 kJ/mol
Entropy at 298.15 K (vibrations below 60 cm^-1 counted as 60): 467.0 J/(mol K)
Rotational constants (GHz): 1.000, 0.597, 0.443